Computed conformers of C[C@@H](CC[C@@H]1OCOC[C@@H]1N(C)N)n1nnc(C(=O)O)n1 (isolated molecules, atoms numbered as in the SMILES, hydrogens last, ±0.1 kcal/mol):

conformer: shape | relative energy (kcal/mol)
1: C1-C2-C3-C4 61°; C2-C3-C4-C5 177°; C3-C4-C5-O6 -52°; C9-C10-N11-C12 59°; C10-N11-N13-H39 166°; C4 on C5 axial; N11 on C10 equatorial | 0.00
2: C1-C2-C3-C4 -68°; C2-C3-C4-C5 -179°; C3-C4-C5-O6 -64°; C9-C10-N11-C12 60°; C10-N11-N13-H39 73°; C4 on C5 equatorial; N11 on C10 axial | 1.51
3: C1-C2-C3-C4 -65°; C2-C3-C4-C5 -169°; C3-C4-C5-O6 -52°; C9-C10-N11-C12 53°; C10-N11-N13-H39 -38°; C4 on C5 axial; N11 on C10 equatorial | 1.98
4: C1-C2-C3-C4 -99°; C2-C3-C4-C5 63°; C3-C4-C5-O6 -74°; C9-C10-N11-C12 -71°; C10-N11-N13-H39 99°; C4 on C5 equatorial; N11 on C10 axial | 2.83
5: C1-C2-C3-C4 -177°; C2-C3-C4-C5 179°; C3-C4-C5-O6 84°; C9-C10-N11-C12 55°; C10-N11-N13-H39 164°; C4 on C5 axial; N11 on C10 equatorial | 3.10